## Reaction thermochemistry (calculated, gas phase, 298.15 K, ±0.6 kcal/mol)

reaction,ΔH (kcal/mol)
NC(=O)CCCCCF + C (methane) → CC(N)=O (acetamide) + CCCCCF,2.7
NC(=O)CCCCCF + ClCl (chlorine) → NC(=O)CC(Cl)CCCF + Cl (hydrogen chloride),-31.6
NC(=O)CCCCCF + ClCl (chlorine) → NC(=O)CCCC(Cl)CF + Cl (hydrogen chloride),-30.5
NC(=O)CCCCCF + O (water) → N (ammonia) + O=C(O)CCCCCF,1.1
NC(=O)CCCCCF + C (methane) → CCCC(N)=O + CCCF,2.4
NC(=O)CCCCCS + ClCl (chlorine) → NC(=O)CCCCC(S)Cl + Cl (hydrogen chloride),-29.0
NC(=O)CCCCCS + C (methane) → CCC(N)=O + CCCCS,3.0
NC(=O)CCCCCS + O (water) → N (ammonia) + O=C(O)CCCCCS,0.7
NC(=O)CCCCCS + ClCl (chlorine) → NC(=O)CCCC(Cl)CS + Cl (hydrogen chloride),-31.8
NC(=O)CCCCCS + C (methane) → CC(N)=O (acetamide) + CCCCCS,3.0
NCCCCCCBr + Cl (hydrogen chloride) → NCCCCCCCl + Br (hydrogen bromide),2.4
NCCCCCCBr → C=CCCCCN + Br (hydrogen bromide),17.1
NCCCCCCBr + ClCl (chlorine) → NCCC(Cl)CCCBr + Cl (hydrogen chloride),-31.8
NCCCCCCBr + C (methane) → CCCCCBr + CCN (ethylamine),2.6
NCCCCCCBr + N (ammonia) → NCCCCCCN + Br (hydrogen bromide),6.2
NCCCCCCBr + ClCl (chlorine) → NCCCCC(Cl)CBr + Cl (hydrogen chloride),-30.9
NCCCCCCBr + C (methane) → CCCCCCBr + CN (methylamine),4.4
NCCCCCCCN + ClCl (chlorine) → NCCCCC(Cl)CCN + Cl (hydrogen chloride),-32.8
NCCCCCCCN + C (methane) → CCCCCCCN + CN (methylamine),4.2
NCCCCCCCN + C (methane) → CCCCCCN + CCN (ethylamine),2.6
NCCCCCCCN + ClCl (chlorine) → NCCCCCCC(N)Cl + Cl (hydrogen chloride),-36.3